**Enthalpies of homolysis, calculated (gas phase, 298.15 K, from a machine-learned potential, ±0.5 kcal/mol)**

C#CCCC(O)(C#N)C1CC1

bond	radicals formed	enthalpy of homolysis (kcal/mol)
C-C	C#CC[CH2] + N#C[C](O)C1CC1	77.9
C-C	C#C[CH2] + [CH2]C(O)(C#N)C1CC1	81.3
C-O	C#CCC[C](C#N)C1CC1 + hydroxyl radical, [OH]	84.1
C-C	C#CCC[C](O)C#N + [CH]1CC1	88.2
C-H	C#C[CH]CC(O)(C#N)C1CC1 + hydrogen atom, [H]	89.3
C-H	C#CC[CH]C(O)(C#N)C1CC1 + hydrogen atom, [H]	101.6
C-H	C#CCCC(O)(C#N)[C]1CC1 + hydrogen atom, [H]	108.3
O-H	C#CCCC([O])(C#N)C1CC1 + hydrogen atom, [H]	108.9
C-H	C#CCCC(O)(C#N)C1[CH]C1 + hydrogen atom, [H]	109.2
C-C	C#CCC[C](O)C1CC1 + [C]#N	111.6
C-C	[C]#C + [CH2]CC(O)(C#N)C1CC1	125.5
C-H	[C]#CCCC(O)(C#N)C1CC1 + hydrogen atom, [H]	133.4

C=C(C)C(O)(C#N)CCO

bond	radicals formed	enthalpy of homolysis (kcal/mol)
C-C	C=C(C)[C](O)C#N + [CH2]CO	70.4
C-O	C=C(C)[C](C#N)CCO + hydroxyl radical, [OH]	76.1
C-C	C=[C]C + N#C[C](O)CCO	84.7
C-H	[CH2]C(=C)C(O)(C#N)CCO + hydrogen atom, [H]	88.5
C-C	[CH2]C(O)(C#N)C(=C)C + [CH2]O	91.3
C-H	C=C(C)C(O)(C#N)C[CH]O + hydrogen atom, [H]	95.6
C-O	[CH2]CC(O)(C#N)C(=C)C + hydroxyl radical, [OH]	96.4
C-C	C=C(C)[C](O)CCO + [C]#N	99.3
C-H	C=C(C)C(O)(C#N)[CH]CO + hydrogen atom, [H]	101.3
C-C	C=[C]C(O)(C#N)CCO + methyl radical, [CH3]	102.1
O-H	C=C(C)C(O)(C#N)CC[O] + hydrogen atom, [H]	106.5
O-H	C=C(C)C([O])(C#N)CCO + hydrogen atom, [H]	109.4
C-H	[CH]=C(C)C(O)(C#N)CCO + hydrogen atom, [H]	111.6

C=C(C)C(O)(C#N)CCc1ccccc1

bond	radicals formed	enthalpy of homolysis (kcal/mol)
C-C	C=C(C)[C](O)C#N + [CH2]Cc1ccccc1	69.2
C-O	C=C(C)[C](C#N)CCc1ccccc1 + hydroxyl radical, [OH]	73.8
C-C	[CH2]C(O)(C#N)C(=C)C + benzyl radical, [CH2]c1ccccc1	80.7
C-C	C=[C]C + N#C[C](O)CCc1ccccc1	85.5
C-H	C=C(C)C(O)(C#N)C[CH]c1ccccc1 + hydrogen atom, [H]	88.6
C-H	[CH2]C(=C)C(O)(C#N)CCc1ccccc1 + hydrogen atom, [H]	90.7
C-C	C=C(C)[C](O)CCc1ccccc1 + [C]#N	100.1
C-H	C=C(C)C(O)(C#N)[CH]Cc1ccccc1 + hydrogen atom, [H]	100.3
C-C	C=[C]C(O)(C#N)CCc1ccccc1 + methyl radical, [CH3]	101.9
C-C	[CH2]CC(O)(C#N)C(=C)C + phenyl radical, [c]1ccccc1	103.5
O-H	C=C(C)C([O])(C#N)CCc1ccccc1 + hydrogen atom, [H]	107.6
C-H	[CH]=C(C)C(O)(C#N)CCc1ccccc1 + hydrogen atom, [H]	112.2
C-H	C=C(C)C(O)(C#N)CCc1c[c]ccc1 + hydrogen atom, [H]	112.6
C-H	C=C(C)C(O)(C#N)CCc1[c]cccc1 + hydrogen atom, [H]	112.7
C-H	C=C(C)C(O)(C#N)CCc1cc[c]cc1 + hydrogen atom, [H]	113.0

C=C(C)C(O)(C#N)CP(C)C

bond	radicals formed	enthalpy of homolysis (kcal/mol)
C-C	C=C(C)[C](O)C#N + [CH2]P(C)C	63.3
C-O	C=C(C)[C](C#N)CP(C)C + hydroxyl radical, [OH]	73.5
C-P	C=C(C)C(O)(C#N)C[P]C + methyl radical, [CH3]	75.4
C-P	[CH2]C(O)(C#N)C(=C)C + C[P]C	75.8
C-C	C=[C]C + CP(C)C[C](O)C#N	84.2
C-H	[CH2]C(=C)C(O)(C#N)CP(C)C + hydrogen atom, [H]	88.7
C-H	C=C(C)C(O)(C#N)[CH]P(C)C + hydrogen atom, [H]	97.8
C-C	C=C(C)[C](O)CP(C)C + [C]#N	98.2
C-H	[CH2]P(C)CC(O)(C#N)C(=C)C + hydrogen atom, [H]	98.3
C-C	C=[C]C(O)(C#N)CP(C)C + methyl radical, [CH3]	102.1
O-H	C=C(C)C([O])(C#N)CP(C)C + hydrogen atom, [H]	108.4
C-H	[CH]=C(C)C(O)(C#N)CP(C)C + hydrogen atom, [H]	111.8

C=C(C)C(O)(C#N)CS(C)(=O)=O

bond	radicals formed	enthalpy of homolysis (kcal/mol)
C-C	C=C(C)[C](O)C#N + [CH2]S(C)(=O)=O	70.6
C-S	[CH2]C(O)(C#N)C(=C)C + C[S](=O)=O	74.1
C-S	C=C(C)C(O)(C#N)C[S](=O)=O + methyl radical, [CH3]	74.1
C-O	C=C(C)[C](C#N)CS(C)(=O)=O + hydroxyl radical, [OH]	74.5
C-C	C=[C]C + CS(=O)(=O)C[C](O)C#N	83.9
C-H	[CH2]C(=C)C(O)(C#N)CS(C)(=O)=O + hydrogen atom, [H]	88.8
C-C	C=C(C)[C](O)CS(C)(=O)=O + [C]#N	95.5
C-H	C=C(C)C(O)(C#N)[CH]S(C)(=O)=O + hydrogen atom, [H]	102.6
C-C	C=[C]C(O)(C#N)CS(C)(=O)=O + methyl radical, [CH3]	102.9
C-H	[CH2]S(=O)(=O)CC(O)(C#N)C(=C)C + hydrogen atom, [H]	104.9
O-H	C=C(C)C([O])(C#N)CS(C)(=O)=O + hydrogen atom, [H]	111.8
C-H	[CH]=C(C)C(O)(C#N)CS(C)(=O)=O + hydrogen atom, [H]	112.6

C=C(C)C(O)(C#N)C[SiH3]

bond	radicals formed	enthalpy of homolysis (kcal/mol)
C-C	C=C(C)[C](O)C#N + [CH2][SiH3]	65.2
C-O	C=C(C)[C](C#N)C[SiH3] + hydroxyl radical, [OH]	73.2
C-C	C=[C]C + N#C[C](O)C[SiH3]	84.2
C-Si	[CH2]C(O)(C#N)C(=C)C + [SiH3]	88.4
C-H	[CH2]C(=C)C(O)(C#N)C[SiH3] + hydrogen atom, [H]	89.3
Si-H	C=C(C)C(O)(C#N)C[SiH2] + hydrogen atom, [H]	92.8
C-C	C=C(C)[C](O)C[SiH3] + [C]#N	97.9
C-H	C=C(C)C(O)(C#N)[CH][SiH3] + hydrogen atom, [H]	99.1
C-C	C=[C]C(O)(C#N)C[SiH3] + methyl radical, [CH3]	102.1
O-H	C=C(C)C([O])(C#N)C[SiH3] + hydrogen atom, [H]	107.4
C-H	[CH]=C(C)C(O)(C#N)C[SiH3] + hydrogen atom, [H]	112.8